Calculated tautomers (gas phase, 298.15 K, from a machine-learned potential, ±0.02 eV)

tautomer A: tautomer B | ΔH (A to B) (eV) | ΔG (A to B) (eV) | B at equilibrium (%)
CC1C=C(O)N(S)C1: CC1CC(=O)N(S)C1 | -0.981 | -1.006 | >99
COC(N)C(=O)OC=CO: COC(N)C(=O)OCC=O | -0.467 | -0.474 | >99
COC(=N)C(O)OC=CO: COC(N)C(=O)OCC=O | -0.652 | -0.662 | >99
COC(=N)C(O)OCC=O: COC(N)C(=O)OCC=O | -0.415 | -0.431 | >99
COC(N)=C(O)OCC=O: COC(N)C(=O)OCC=O | -1.058 | -1.055 | >99
C=C(O)Oc1ccc(C(F)(F)F)cc1: CC(=O)Oc1ccc(C(F)(F)F)cc1 | -1.068 | -1.086 | >99